**Heats of reaction (computed, gas phase, 298.15 K, ±0.03 eV)**

reaction                                                                                                         type                                                reaction enthalpy (eV)  Gibbs energy of reaction (eV)
O=CC1CCC(=O)C(F)C1 + hydrogen cyanide (C#N) → N#CC1(O)CCC(C=O)CC1F                                               addition of hydrogen cyanide to the carbonyl group  -0.687                  -0.193
O=CC1CCC(=O)C(F)C1 + methylamine (CN) → CN=CC1CCC(=O)C(F)C1 + water (O)                                          imine formation with methylamine                    -0.252                  -0.209
O=CC1CCC(=O)C(F)C1 + hydroxylamine (NO) → O=CC1CCC(=NO)C(F)C1 + water (O)                                        oxime formation                                     -0.593                  -0.538
O=CC1CCC(=O)C(F)C1 + methylamine (CN) → CN=C1CCC(C=O)CC1F + water (O)                                            imine formation with methylamine                    -0.129                  -0.104
O=CC1CCC(=O)C(F)C1 + methanol (CO) → COC(O)C1CCC(=O)C(F)C1                                                       addition of methanol to the carbonyl group          -0.525                  0.010
O=CC1CCC(=O)C(F)C1 + water (O) → O=C1CCC(C(O)O)CC1F                                                              hydration of the carbonyl group                     -0.344                  0.138
O=CC1CCC(=O)C(F)C1 + chlorine (ClCl) → O=CC1CC(F)C(=O)C(Cl)C1 + hydrogen chloride (Cl)                           chlorination of a saturated carbon                  -1.175                  -1.167
O=CC1CCC(=O)C(F)C1 + hydrogen ([H][H]) → O=C1CCC(CO)CC1F                                                         hydrogenation of the C=O bond                       -0.769                  -0.409
C=Cc1ccc2cccc(C(C)(C)C)c2c1 + bromine (BrBr) → CC(C)(C)c1cccc2ccc(C(Br)CBr)cc12                                  addition of bromine to the C=C bond                 -1.163                  -0.640
C=Cc1ccc2cccc(C(C)(C)C)c2c1 + water (O) → CC(C)(C)c1cccc2ccc(CCO)cc12                                            addition of water to the C=C bond                   -0.323                  0.173
C=Cc1ccc2cccc(C(C)(C)C)c2c1 + hydrogen chloride (Cl) → CC(Cl)c1ccc2cccc(C(C)(C)C)c2c1                            addition of hydrogen chloride to the C=C bond       -0.609                  -0.135
C=Cc1ccc2cccc(C(C)(C)C)c2c1 + hydrogen bromide (Br) → CC(Br)c1ccc2cccc(C(C)(C)C)c2c1                             addition of hydrogen bromide to the C=C bond        -0.710                  -0.226
C=Cc1ccc2cccc(C(C)(C)C)c2c1 + chlorine (ClCl) → C=Cc1ccc2cccc(C(C)(C)CCl)c2c1 + hydrogen chloride (Cl)           chlorination of a saturated carbon                  -1.232                  -1.202
C=Cc1ccc2cccc(C(C)(C)C)c2c1 + methane (C) → C=Cc1ccc2cccc(C(C)C)c2c1 + ethane (CC)                               exchange of groups with methane                     -0.008                  -0.072
C=Cc1ccc2cccc(C(C)(C)C)c2c1 + hydrogen chloride (Cl) → CC(C)(C)c1cccc2ccc(CCCl)cc12                              addition of hydrogen chloride to the C=C bond       -0.539                  -0.079
C=Cc1ccc2cccc(C(C)(C)C)c2c1 + nitric acid (O[N+](=O)[O-]) → C=Cc1ccc2cccc(C(C)(C)C)c2c1[N+](=O)[O-] + water (O)  nitration of the aromatic ring with nitric acid     -0.593                  -0.502
COC(=O)COCS(C)(=O)=O + methane (C) → CCOCS(C)(=O)=O + methyl formate (COC=O)                                     exchange of groups with methane                     0.280                   0.138
COC(=O)COCS(C)(=O)=O + chlorine (ClCl) → COC(=O)COC(Cl)S(C)(=O)=O + hydrogen chloride (Cl)                       chlorination of a saturated carbon                  -1.129                  -1.130
COC(=O)COCS(C)(=O)=O + water (O) → methanol (CO) + CS(=O)(=O)COCC(=O)O                                           hydrolysis of the C(=O)-O bond                      0.234                   0.177
COC(=O)COCS(C)(=O)=O + methane (C) → methyl acetate (COC(C)=O) + COCS(C)(=O)=O                                   exchange of groups with methane                     0.119                   -0.054
COC(=O)COCS(C)(=O)=O + chlorine (ClCl) → COC(=O)C(Cl)OCS(C)(=O)=O + hydrogen chloride (Cl)                       chlorination of a saturated carbon                  -1.180                  -1.159
CNC(=O)OCC(C)C + methane (C) → isobutane (CC(C)C) + CNC(=O)OC                                                    exchange of groups with methane                     0.241                   0.177
CNC(=O)OCC(C)C + water (O) → CC(C)COC(=O)O + methylamine (CN)                                                    hydrolysis of the C(=O)-N bond                      0.374                   0.367
CNC(=O)OCC(C)C + chlorine (ClCl) → CNC(=O)OC(Cl)C(C)C + hydrogen chloride (Cl)                                   chlorination of a saturated carbon                  -1.361                  -1.327
CNC(=O)OCC(C)C + water (O) → CC(C)CO + CNC(=O)O                                                                  hydrolysis of the C(=O)-O bond                      0.178                   0.118
CNC(=O)OCC(C)C + chlorine (ClCl) → CNC(=O)OCC(C)CCl + hydrogen chloride (Cl)                                     chlorination of a saturated carbon                  -1.259                  -1.225